# Computed conformers (isolated molecules, atoms numbered as in the SMILES, hydrogens last, ±0.4 kJ/mol)

## CC[C@H]1CC[C@@H](c2ccccc2)C1

{"conformer": "1", "shape": "C1-C2-C3-C4 179°; C5-C6-C7-C8 -124°", "relative_energy_kj_per_mol": 0.00}
{"conformer": "2", "shape": "C1-C2-C3-C4 64°; C5-C6-C7-C8 -124°", "relative_energy_kj_per_mol": 0.15}
{"conformer": "3", "shape": "C1-C2-C3-C4 62°; C5-C6-C7-C8 -49°", "relative_energy_kj_per_mol": 2.66}
{"conformer": "4", "shape": "C1-C2-C3-C4 178°; C5-C6-C7-C8 131°", "relative_energy_kj_per_mol": 2.86}
{"conformer": "5", "shape": "C1-C2-C3-C4 -64°; C5-C6-C7-C8 -127°", "relative_energy_kj_per_mol": 5.52}

## CN(C)[C@H]1CC[C@@H](N(C)C)C1

{"conformer": "1", "shape": "C1-N2-C4-C5 -176°; C6-C7-N8-C9 176°", "relative_energy_kj_per_mol": 0.00}
{"conformer": "2", "shape": "C1-N2-C4-C5 -177°; C6-C7-N8-C9 71°", "relative_energy_kj_per_mol": 7.46}
{"conformer": "3", "shape": "C1-N2-C4-C5 64°; C6-C7-N8-C9 177°", "relative_energy_kj_per_mol": 7.92}
{"conformer": "4", "shape": "C1-N2-C4-C5 -72°; C6-C7-N8-C9 72°", "relative_energy_kj_per_mol": 15.19}
{"conformer": "5", "shape": "C1-N2-C4-C5 63°; C6-C7-N8-C9 72°", "relative_energy_kj_per_mol": 16.32}